**Reaction thermochemistry (computed, isolated molecules, 298.15 K, ±4 kJ/mol)**

reaction: ΔH (kJ/mol), Gibbs energy of reaction (kJ/mol)
- C#CCNc1cccc(C(C)(C)C)c1 + [H][H] = C=CCNc1cccc(C(C)(C)C)c1: -176, -138
- C#CCNc1cccc(C(C)(C)C)c1 + ClCl = C#CCNc1cccc(C(C)(C)C)c1Cl + Cl: -110, -105
- C#CCNc1cccc(C(C)(C)C)c1 + O[N+](=O)[O-] = C#CCNc1ccc([N+](=O)[O-])c(C(C)(C)C)c1 + O: -103, -96
- C#CCNc1cccc(C(C)(C)C)c1 + ClCl = C#CCNc1ccc(Cl)c(C(C)(C)C)c1 + Cl: -108, -104
- C#CCNc1cccc(C(C)=O)c1 + O[N+](=O)[O-] = C#CCNc1cc(C(C)=O)ccc1[N+](=O)[O-] + O: -129, -122
- C#CCNc1cccc(C(C)=O)c1 + [H][H] = C#CCNc1cccc(C(C)O)c1: -51, -14
- C#CCNc1cccc(C(C)=O)c1 + O[N+](=O)[O-] = C#CCNc1cccc(C(C)=O)c1[N+](=O)[O-] + O: -106, -99
- C#CCNc1cccc(C(C)=O)c1 + C#N = C#CCNc1cccc(C(C)(O)C#N)c1: -33, 16